**Calculated interaction energies (gas phase, molecules kept rigid in the shapes that they have in contact, zero with the same shapes far apart, ±0.1 kcal/mol)**

hydrogen bromide (Br) and glyoxal (O=CC=O), Br···O:

| distance (Å) | energy (kcal/mol) |
| --- | --- |
| 2.98 | -1.1 |
| 3.18 | -3.4 |
| 3.38 | -3.9 |
| 3.58 | -3.7 |
| 3.78 | -3.1 |
| 4.08 | -2.3 |
| 4.38 | -1.6 |
| 4.88 | -0.9 |
| 5.38 | -0.5 |
| 6.38 | -0.2 |
| 7.38 | -0.1 |
| 9.38 | 0.0 |

water (O) and hydrogen peroxide (OO), O···H:

| distance (Å) | energy (kcal/mol) |
| --- | --- |
| 1.53 | -1.7 |
| 1.73 | -6.4 |
| 1.93 | -7.4 |
| 2.13 | -6.9 |
| 2.33 | -5.9 |
| 2.63 | -4.3 |
| 2.93 | -3.1 |
| 3.43 | -1.8 |
| 3.93 | -1.1 |
| 4.93 | -0.5 |
| 5.93 | -0.2 |
| 7.93 | -0.1 |

CC(C)C=N and fluorobenzene (Fc1ccccc1), C···C:

| distance (Å) | energy (kcal/mol) |
| --- | --- |
| 3.16 | -1.9 |
| 3.36 | -3.4 |
| 3.56 | -3.7 |
| 3.76 | -3.5 |
| 3.96 | -3.1 |
| 4.26 | -2.4 |
| 4.56 | -1.8 |
| 5.06 | -1.1 |
| 5.56 | -0.7 |
| 6.56 | -0.3 |
| 7.56 | -0.1 |
| 9.56 | 0.0 |

C/N=C/C1CC1 and hydrogen fluoride (F), N···H:

| distance (Å) | energy (kcal/mol) |
| --- | --- |
| 1.25 | -3.4 |
| 1.45 | -13.1 |
| 1.65 | -15.1 |
| 1.85 | -14.1 |
| 2.05 | -12.2 |
| 2.35 | -9.1 |
| 2.65 | -6.6 |
| 3.15 | -3.8 |
| 3.65 | -2.4 |
| 4.65 | -1.0 |
| 5.65 | -0.5 |
| 7.65 | -0.2 |

ammonia (N) and methylamine (CN), H···N:

| distance (Å) | energy (kcal/mol) |
| --- | --- |
| 1.83 | -1.4 |
| 2.03 | -3.4 |
| 2.23 | -3.8 |
| 2.43 | -3.6 |
| 2.63 | -3.1 |
| 2.93 | -2.3 |
| 3.23 | -1.7 |
| 3.73 | -1.0 |
| 4.23 | -0.6 |
| 5.23 | -0.3 |
| 6.23 | -0.1 |
| 8.23 | 0.0 |

COC(=N)C[SiH3] and acetaldehyde (CC=O), Si···O:

| distance (Å) | energy (kcal/mol) |
| --- | --- |
| 2.81 | -2.8 |
| 3.01 | -4.7 |
| 3.21 | -5.1 |
| 3.41 | -4.8 |
| 3.61 | -4.3 |
| 3.91 | -3.3 |
| 4.21 | -2.5 |
| 4.71 | -1.5 |
| 5.21 | -0.9 |
| 6.21 | -0.3 |
| 7.21 | -0.2 |
| 9.21 | 0.0 |